Bonds broken and formed, calculated (isolated molecules, 298.15 K, bond dissociation enthalpies in kcal/mol, machine-learned potential, ±0.5 kcal/mol):

CC(C)(C)C=CCO + ammonia (N) -> CC(C)(C)C=CCN + water (O): ΔH -2.8 kcal/mol
  broken: C-O in CC(C)(C)C=CCO 79.9, N-H in ammonia (N) 107.2
  formed: C-N in CC(C)(C)C=CCN 71.3, O-H in water (O) 118.6